Vibrations of C=C(C)C1=C[C@H](C2CCC2)C1, C11H16, calculated (isolated molecules, harmonic):

Vibrational wavenumbers, cm⁻¹: 54, 58, 70, 140, 162, 170, 182, 252, 306, 381, 405, 425, 504, 536, 623, 629, 719, 763, 786, 850, 889, 910, 910, 921, 937, 947, 958, 975, 986, 1003, 1016, 1066, 1069, 1093, 1112, 1151, 1191, 1204, 1209, 1224, 1241, 1257, 1263, 1269, 1272, 1291, 1307, 1377, 1404, 1418, 1441, 1477, 1482, 1487, 1490, 1502, 1516, 1630, 1686, 3023, 3035, 3038, 3046, 3049, 3054, 3067, 3098, 3101, 3110, 3114, 3130, 3130, 3145, 3187, 3236
Zero-point energy: 6.519 eV
Entropy at 298.15 K (vibrations below 60 cm^-1 counted as 60): 441.8 J/(mol K)
Rotational constants (GHz): 3.174, 0.491, 0.448